## Tautomers, calculated (isolated molecules, 298.15 K, ±0.3 to 0.7 kcal/mol)

tautomer A                      tautomer B                           ΔH (A to B) (kcal/mol)  ΔG (A to B) (kcal/mol)
NCCC(=O)Nc1cccc(C2CC2)c1        NCC=C(O)Nc1cccc(C2CC2)c1             21.8                    22.0
NCCC(=O)Nc1cccc(C2CC2)c1        NCCC(O)=Nc1cccc(C2CC2)c1             11.9                    12.1
CC=C=CC(C)=O                    C=C(O)C=C=CC                         11.3                    12.1
CC(C)CC(=O)N(C)CN(C)C           CC(C)C=C(O)N(C)CN(C)C                20.6                    21.5
NC(C(=O)NCS)[N+](=O)[O-]        NC(=C(O)NCS)[N+](=O)[O-]             7.3                     8.0
NC(C(=O)NCS)[N+](=O)[O-]        NC(C(=O)NCS)=[N+]([O-])O             3.9                     4.1
NC(C(=O)NCS)[N+](=O)[O-]        NC(C(O)=NCS)=[N+]([O-])O             19.2                    19.4
NC(C(=O)NCS)[N+](=O)[O-]        N=C(C(O)NCS)[N+](=O)[O-]             28.7                    29.0
CC(=O)OC1CC(CN)C(=O)O1          CC(=O)OC1CC(CN)=C(O)O1               21.2                    21.5
CC(=O)OC1CC(CN)C(=O)O1          C=C(O)OC1CC(CN)C(=O)O1               26.2                    27.2
CC(=O)OC1CC(CN)C(=O)O1          C=C(O)OC1CC(CN)=C(O)O1               46.0                    47.2
C#CCCC(=O)N(C)CC(=O)OC          C#CCC=C(O)N(C)CC(=O)OC               24.3                    25.2
C#CCCC(=O)N(C)CC(=O)OC          C#CCC=C(O)N(C)C=C(O)OC               48.4                    48.6
C#CCCC(=O)N(C)CC(=O)OC          C#CCCC(=O)N(C)C=C(O)OC               22.5                    22.5
NC(O)=CC(=O)Cc1cccs1            NC(=O)CC(=O)Cc1cccs1                 -2.8                    -3.5
NC(O)=CC(=O)Cc1cccs1            N=C(O)CC(=O)Cc1cccs1                 9.9                     9.7
NC(O)=CC(=O)Cc1cccs1            NC(=O)CC(O)=Cc1cccs1                 1.7                     1.5
NC(O)=CC(=O)Cc1cccs1            N=C(O)CC(O)=Cc1cccs1                 16.1                    16.1
CSc1nc(C(=O)O)c(S)c(C(C)C)c1Br  CSC1=C(Br)C(C(C)C)C(=S)C(C(=O)O)=N1  32.8                    31.7
CSc1nc(C(=O)O)c(S)c(C(C)C)c1Br  CSC1=NC(C(=O)O)C(=S)C(C(C)C)=C1Br    27.8                    27.2
CC(=O)OCC=CC(=O)CBr             C=C(O)OCC=CC(=O)CBr                  26.4                    27.4
CC(=O)OCC=CC(=O)CBr             C=C(O)OCC=CC(O)=CBr                  34.3                    35.2
CC(=O)OCC=CC(=O)CBr             CC(=O)OCC=CC(O)=CBr                  5.5                     5.8
CC(=O)c1nc2ccc(CO)cc2[nH]1      CC(=O)c1nc2cc(CO)ccc2[nH]1           -0.2                    -0.1
CC(=O)c1nc2ccc(CO)cc2[nH]1      C=C(O)c1nc2ccc(CO)cc2[nH]1           10.7                    11.6
CC(=O)c1nc2ccc(CO)cc2[nH]1      C=C(O)C1N=c2ccc(CO)cc2=N1            45.9                    46.8
CC(=O)c1nc2ccc(CO)cc2[nH]1      C=C(O)c1nc2cc(CO)ccc2[nH]1           10.6                    11.4
CC(=O)NCOc1ccccc1               C=C(O)NCOc1ccccc1                    24.6                    25.0
CC(=O)NCOc1ccccc1               CC(O)=NCOc1ccccc1                    11.7                    12.5
CC(C)C1CCN(c2ccccc2)C(=O)C1     CC(C)C1C=C(O)N(c2ccccc2)CC1          19.6                    19.9